Computed torsional energies (gas phase, the rest relaxed at each angle, atoms numbered as in the SMILES, hydrogens last, machine-learned potential, ±0.1 kcal/mol):

C=NCCC:

C1-N2-C3-C4 angle (degrees)  energy (kcal/mol)
0                            3.2
30                           3.3
60                           3.2
90                           1.3
120                          0.0
150                          0.8
180                          2.0
210                          0.8
240                          0.0
270                          1.3
300                          3.2
330                          3.3

N=CCc1ccco1:

N1-C2-C3-C4 angle (degrees)  energy (kcal/mol)
0                            1.4
30                           1.9
60                           2.4
90                           1.1
120                          0.0
150                          0.4
180                          1.1
210                          0.4
240                          0.0
270                          1.1
300                          2.4
330                          1.9

O=C(Cl)CCCl:

O1-C2-C4-C5 angle (degrees)  energy (kcal/mol)
0                            0.0
30                           0.9
60                           1.9
90                           1.5
120                          1.2
150                          1.8
180                          2.2
210                          1.8
240                          1.2
270                          1.5
300                          1.9
330                          0.9

N#Cc1ccc(-c2cc(F)no2)cc1:

C5-C6-C7-C8 angle (degrees)  energy (kcal/mol)
0                            0.0
30                           0.5
60                           2.4
90                           4.0
120                          2.4
150                          0.5
180                          0.0
210                          0.5
240                          2.4
270                          4.0
300                          2.4
330                          0.5

CC(C)CF:

C1-C2-C4-F5 angle (degrees)  energy (kcal/mol)
0                            4.9
30                           2.2
60                           0.0
90                           2.0
120                          3.9
150                          1.6
180                          0.0
210                          1.6
240                          3.9
270                          2.0
300                          0.0
330                          2.2

NC(=O)[C@@H]1CCOC1=O:

N1-C2-C4-C5 angle (degrees)  energy (kcal/mol)
0                            9.3
30                           8.1
60                           6.2
90                           4.7
120                          2.4
150                          0.4
180                          0.1
210                          2.0
240                          3.7
270                          5.2
300                          7.2
330                          9.2